Bonds broken and formed, calculated (gas phase, 298.15 K, bond dissociation enthalpies in kcal/mol, from a machine-learned potential, ±0.5 kcal/mol)

C#Cc1coc(C#N)n1 + hydrogen bromide, Br -> N#Cc1nc(Br)co1 + acetylene, C#C; broken C-C in C#Cc1coc(C#N)n1 144.8, Br-H in hydrogen bromide, Br 87.2; formed C-Br in N#Cc1nc(Br)co1 84.8, C-H in acetylene, C#C 133.2; ΔH 232.0 - 218.0 = 14.0 kcal/mol